## Reaction enthalpies from bond strengths (computed, gas phase, 298.15 K, bond dissociation enthalpies in kJ/mol, ±2 kJ/mol)

C#CC1CCC=C1CO + hydrogen sulfide (S) → OCC1=CCCC1S + acetylene (C#C): ΔH 26.5 kJ/mol
  broken: C-C in C#CC1CCC=C1CO 461.7, S-H in hydrogen sulfide (S) 380.5
  formed: C-S in OCC1=CCCC1S 258.5, C-H in acetylene (C#C) 557.2